Geometry, computed (gas phase, Å, at the energy minimum)

25
C8H11F3O3
F 2.860 2.211 2.811
H -1.996 -0.782 0.713
H -2.946 0.171 -2.060
H -4.331 -1.519 0.162
H -2.285 0.913 0.331
H -5.004 -1.165 -1.510
C 1.695 0.137 -0.028
C 2.427 0.528 1.242
C 2.254 -1.134 -0.630
H 3.289 -0.983 -0.931
C 2.127 1.921 1.728
C -1.991 -0.051 -0.093
F 0.846 2.096 2.063
O -0.315 0.414 -1.757
O 0.318 -0.075 0.347
H 1.677 -1.413 -1.508
C -0.591 0.115 -0.624
C -2.945 -0.454 -1.176
O -2.993 -1.854 -1.457
H 2.213 -1.946 0.095
H 2.187 -0.169 2.044
H 3.500 0.488 1.065
H 1.727 0.944 -0.758
C -4.139 -1.233 -0.865
F 2.418 2.840 0.797
SMILES: C[C@H](CC(F)(F)F)OC(=O)C[C@@H]1CO1

27
C8H14ClNO3
H -1.686 -2.353 -1.702
C 2.440 0.906 0.000
C 1.861 0.012 1.088
H 0.229 0.016 2.511
Cl -4.346 0.041 -2.060
O -1.139 -1.087 0.842
H -2.541 1.393 -0.494
H 2.487 -0.978 2.920
H 1.514 -0.919 0.636
H 0.951 1.617 2.209
C 0.668 0.668 1.757
H 3.286 0.418 -0.484
C 2.897 -0.318 2.155
H 3.250 0.592 2.644
N -1.171 0.725 -1.931
C -2.935 -0.651 -1.202
O -0.346 1.021 0.794
H -1.765 1.134 -2.653
H 2.795 1.846 0.428
C -1.125 0.027 0.382
C -2.012 0.482 -0.766
C -2.036 -1.430 -2.159
H 1.697 1.135 -0.761
H 3.760 -0.811 1.711
O -0.877 -0.602 -2.381
H -3.316 -1.248 -0.383
H -2.540 -1.635 -3.101
SMILES: CC(C)COC(=O)[C@H]1NOC[C@@H]1Cl

23
C8H13NO
C 1.421 1.601 -0.630
H -2.464 -0.150 -2.512
H -0.906 -1.612 0.564
H 0.454 0.466 1.668
C 2.428 -0.463 0.087
C -0.998 0.570 -1.168
H 2.030 0.547 2.481
H 1.520 -1.071 -0.040
H -2.238 -0.701 1.241
H -3.091 0.652 -1.079
C -1.994 -1.558 0.614
H 2.992 -0.493 -0.844
C 0.089 1.045 -0.941
H -2.391 -2.473 1.041
H 1.311 2.648 -0.348
N 2.136 0.915 0.436
C 1.420 0.990 1.697
O -3.177 -2.222 -1.345
H 1.236 2.033 1.951
H 3.034 -0.910 0.873
C -2.543 -1.368 -0.773
C -2.306 -0.017 -1.444
H 2.037 1.570 -1.529
SMILES: CC(=O)CC#CCN(C)C